# Geometry and vibrations of CC(C)(COC(F)(F)F)[C@H]1CCO[C@@H]1/C=N/O, C10H16F3NO3 (computed, isolated molecules, Å, at the energy minimum)

33
CC(C)(COC(F)(F)F)[C@H]1CCO[C@@H]1/C=N/O C10H16F3NO3
C 0.272 -0.081 -2.371
C -0.388 0.394 -1.076
C -1.725 1.057 -1.408
C 0.549 1.434 -0.474
O -0.008 1.882 0.778
C 0.558 2.978 1.289
F 0.029 3.207 2.478
F 0.349 4.063 0.528
F 1.882 2.865 1.428
C -0.630 -0.746 -0.070
C -1.498 -1.906 -0.564
C -1.141 -2.984 0.438
O 0.262 -2.843 0.639
C 0.630 -1.473 0.447
C 1.135 -0.921 1.738
N 2.301 -0.414 1.776
O 2.594 0.069 3.056
H -0.387 -0.748 -2.922
H 0.481 0.775 -3.015
H 1.213 -0.600 -2.192
H -2.212 1.428 -0.508
H -2.394 0.349 -1.896
H -1.575 1.898 -2.087
H 1.539 1.020 -0.283
H 0.635 2.287 -1.150
H -1.135 -0.304 0.794
H -2.559 -1.668 -0.569
H -1.201 -2.222 -1.564
H -1.324 -3.997 0.089
H -1.676 -2.833 1.381
H 1.445 -1.445 -0.278
H 0.503 -0.957 2.622
H 3.473 0.436 2.946

Frequencies (harmonic, cm-1): 28, 32, 40, 68, 74, 99, 154, 161, 186, 194, 208, 219, 247, 260, 295, 309, 333, 352, 390, 398, 441, 448, 463, 487, 538, 559, 601, 625, 633, 682, 692, 818, 893, 896, 908, 931, 950, 956, 963, 969, 995, 1006, 1020, 1041, 1084, 1104, 1108, 1124, 1163, 1186, 1204, 1222, 1237, 1253, 1268, 1270, 1293, 1304, 1310, 1321, 1330, 1339, 1370, 1388, 1399, 1406, 1425, 1446, 1451, 1492, 1495, 1499, 1516, 1519, 1526, 1532, 1704, 3007, 3034, 3036, 3040, 3052, 3065, 3072, 3108, 3109, 3114, 3115, 3123, 3125, 3127, 3131, 3844
Zero-point energy: 167.2 kcal/mol
Entropy at 298.15 K (vibrations below 60 cm^-1 counted as 60): 558.0 J/(mol K)
Rotational constants (GHz): 0.623, 0.357, 0.267